**Reaction energies (computed, gas phase, 298.15 K, ±0.03 eV)**

reaction: type, ΔH (eV)
CC(=O)c1cc(C(F)(F)F)cc(Cl)n1 + Cl = CC(=O)c1cc(C(F)(F)F)ccn1 + ClCl: reverse of the chlorination of the aromatic ring, 1.280
O=C(CCl)c1cc(C(F)(F)F)ccn1 + Cl = CC(=O)c1cc(C(F)(F)F)ccn1 + ClCl: reverse of the chlorination of a saturated carbon, 1.035
CC + O=Cc1cc(C(F)(F)F)ccn1 = CC(=O)c1cc(C(F)(F)F)ccn1 + C: reverse of the exchange of groups with methane, -0.443
COC(C)(O)c1cc(C(F)(F)F)ccn1 = CC(=O)c1cc(C(F)(F)F)ccn1 + CO: reverse of the addition of methanol to the carbonyl group, 0.407